Reaction enthalpies from bond strengths, calculated (gas phase, 298.15 K, bond dissociation enthalpies in kJ/mol, machine-learned potential, ±3 kJ/mol):

COC(=O)C1CCCCC1NC(C)=O + hydrogen peroxide, OO -> methyl hydroperoxide, COO + CC(=O)NC1CCCCC1C(=O)O; broken O-C in COC(=O)C1CCCCC1NC(C)=O 421, O-O in hydrogen peroxide, OO 210; formed O-O in methyl hydroperoxide, COO 184, C-O in CC(=O)NC1CCCCC1C(=O)O 458; ΔH 631 - 642 = -11 kJ/mol